**Calculated deprotonation enthalpies (isolated molecules, 298.15 K, machine-learned potential, ±2 kJ/mol)**

COC(N)C(=O)NCS(C)(=O)=O

ion formed: atom; deprotonation enthalpy (kJ/mol)
COC(N)C(=O)[N-]CS(C)(=O)=O: N; 1415.3
[CH2-]S(=O)(=O)CNC(=O)C(N)OC: C; 1502.4
COC(N)C(=O)N[CH-]S(C)(=O)=O: C; 1505.8
CO[C-](N)C(=O)NCS(C)(=O)=O: C; 1511.8

COC(N)C(=O)NCSC

COC(N)C(=O)[N-]CSC: N; 1461.1
COC([NH-])C(=O)NCSC: N; 1538.6
CO[C-](N)C(=O)NCSC: C; 1555.1

COC(N)C(=O)NCc1ccncc1

COC(N)C(=O)[N-]Cc1ccncc1: N; 1452.2
COC([NH-])C(=O)NCc1ccncc1: N; 1534.4
CO[C-](N)C(=O)NCc1ccncc1: C; 1549.0